Bond dissociation enthalpies, calculated (gas phase, 298.15 K, ±2 kJ/mol):

CS(=O)(=O)c1cccc(C(=O)O)n1

{"bond": "C-S", "radicals_formed": "[CH3] + O=C(O)c1cccc([S](=O)=O)n1", "bond_dissociation_enthalpy_kj_per_mol": 306}
{"bond": "C-S", "radicals_formed": "C[S](=O)=O + O=C(O)c1ccc[c]n1", "bond_dissociation_enthalpy_kj_per_mol": 318}
{"bond": "C-C", "radicals_formed": "CS(=O)(=O)c1ccc[c]n1 + O=[C]O", "bond_dissociation_enthalpy_kj_per_mol": 425}
{"bond": "C-H", "radicals_formed": "[CH2]S(=O)(=O)c1cccc(C(=O)O)n1 + [H]", "bond_dissociation_enthalpy_kj_per_mol": 439}
{"bond": "C-O", "radicals_formed": "CS(=O)(=O)c1cccc([C]=O)n1 + [OH]", "bond_dissociation_enthalpy_kj_per_mol": 468}
{"bond": "O-H", "radicals_formed": "CS(=O)(=O)c1cccc(C([O])=O)n1 + [H]", "bond_dissociation_enthalpy_kj_per_mol": 469}
{"bond": "C-H", "radicals_formed": "CS(=O)(=O)c1c[c]cc(C(=O)O)n1 + [H]", "bond_dissociation_enthalpy_kj_per_mol": 474}
{"bond": "C-H", "radicals_formed": "CS(=O)(=O)c1cc[c]c(C(=O)O)n1 + [H]", "bond_dissociation_enthalpy_kj_per_mol": 487}
{"bond": "C-H", "radicals_formed": "CS(=O)(=O)c1[c]ccc(C(=O)O)n1 + [H]", "bond_dissociation_enthalpy_kj_per_mol": 488}

CS(=O)(=O)c1cccc(C=O)n1

{"bond": "C-S", "radicals_formed": "[CH3] + O=Cc1cccc([S](=O)=O)n1", "bond_dissociation_enthalpy_kj_per_mol": 307}
{"bond": "C-S", "radicals_formed": "C[S](=O)=O + O=Cc1ccc[c]n1", "bond_dissociation_enthalpy_kj_per_mol": 318}
{"bond": "C-H", "radicals_formed": "CS(=O)(=O)c1cccc([C]=O)n1 + [H]", "bond_dissociation_enthalpy_kj_per_mol": 391}
{"bond": "C-C", "radicals_formed": "CS(=O)(=O)c1ccc[c]n1 + [CH]=O", "bond_dissociation_enthalpy_kj_per_mol": 394}
{"bond": "C-H", "radicals_formed": "[CH2]S(=O)(=O)c1cccc(C=O)n1 + [H]", "bond_dissociation_enthalpy_kj_per_mol": 439}
{"bond": "C-H", "radicals_formed": "CS(=O)(=O)c1c[c]cc(C=O)n1 + [H]", "bond_dissociation_enthalpy_kj_per_mol": 472}
{"bond": "C-H", "radicals_formed": "CS(=O)(=O)c1cc[c]c(C=O)n1 + [H]", "bond_dissociation_enthalpy_kj_per_mol": 485}
{"bond": "C-H", "radicals_formed": "CS(=O)(=O)c1[c]ccc(C=O)n1 + [H]", "bond_dissociation_enthalpy_kj_per_mol": 486}

CS(=O)(=O)c1cccc(Cl)n1

{"bond": "C-S", "radicals_formed": "[CH3] + O=[S](=O)c1cccc(Cl)n1", "bond_dissociation_enthalpy_kj_per_mol": 308}
{"bond": "C-S", "radicals_formed": "C[S](=O)=O + Clc1ccc[c]n1", "bond_dissociation_enthalpy_kj_per_mol": 320}
{"bond": "C-Cl", "radicals_formed": "CS(=O)(=O)c1ccc[c]n1 + [Cl]", "bond_dissociation_enthalpy_kj_per_mol": 390}
{"bond": "C-H", "radicals_formed": "[CH2]S(=O)(=O)c1cccc(Cl)n1 + [H]", "bond_dissociation_enthalpy_kj_per_mol": 439}
{"bond": "C-H", "radicals_formed": "CS(=O)(=O)c1c[c]cc(Cl)n1 + [H]", "bond_dissociation_enthalpy_kj_per_mol": 473}
{"bond": "C-H", "radicals_formed": "CS(=O)(=O)c1cc[c]c(Cl)n1 + [H]", "bond_dissociation_enthalpy_kj_per_mol": 482}
{"bond": "C-H", "radicals_formed": "CS(=O)(=O)c1[c]ccc(Cl)n1 + [H]", "bond_dissociation_enthalpy_kj_per_mol": 489}

CS(=O)(=O)c1cccc(F)n1

{"bond": "C-S", "radicals_formed": "[CH3] + O=[S](=O)c1cccc(F)n1", "bond_dissociation_enthalpy_kj_per_mol": 308}
{"bond": "C-S", "radicals_formed": "C[S](=O)=O + Fc1ccc[c]n1", "bond_dissociation_enthalpy_kj_per_mol": 321}
{"bond": "C-H", "radicals_formed": "[CH2]S(=O)(=O)c1cccc(F)n1 + [H]", "bond_dissociation_enthalpy_kj_per_mol": 439}
{"bond": "C-H", "radicals_formed": "CS(=O)(=O)c1c[c]cc(F)n1 + [H]", "bond_dissociation_enthalpy_kj_per_mol": 474}
{"bond": "C-H", "radicals_formed": "CS(=O)(=O)c1cc[c]c(F)n1 + [H]", "bond_dissociation_enthalpy_kj_per_mol": 484}
{"bond": "C-H", "radicals_formed": "CS(=O)(=O)c1[c]ccc(F)n1 + [H]", "bond_dissociation_enthalpy_kj_per_mol": 491}
{"bond": "C-F", "radicals_formed": "CS(=O)(=O)c1ccc[c]n1 + [F]", "bond_dissociation_enthalpy_kj_per_mol": 529}

CS(=O)(=O)c1cccc(N)n1

{"bond": "C-S", "radicals_formed": "[CH3] + Nc1cccc([S](=O)=O)n1", "bond_dissociation_enthalpy_kj_per_mol": 304}
{"bond": "C-S", "radicals_formed": "C[S](=O)=O + Nc1ccc[c]n1", "bond_dissociation_enthalpy_kj_per_mol": 324}
{"bond": "N-H", "radicals_formed": "CS(=O)(=O)c1cccc([NH])n1 + [H]", "bond_dissociation_enthalpy_kj_per_mol": 406}
{"bond": "C-H", "radicals_formed": "[CH2]S(=O)(=O)c1cccc(N)n1 + [H]", "bond_dissociation_enthalpy_kj_per_mol": 438}
{"bond": "C-N", "radicals_formed": "CS(=O)(=O)c1ccc[c]n1 + [NH2]", "bond_dissociation_enthalpy_kj_per_mol": 448}
{"bond": "C-H", "radicals_formed": "CS(=O)(=O)c1c[c]cc(N)n1 + [H]", "bond_dissociation_enthalpy_kj_per_mol": 471}
{"bond": "C-H", "radicals_formed": "CS(=O)(=O)c1cc[c]c(N)n1 + [H]", "bond_dissociation_enthalpy_kj_per_mol": 475}
{"bond": "C-H", "radicals_formed": "CS(=O)(=O)c1[c]ccc(N)n1 + [H]", "bond_dissociation_enthalpy_kj_per_mol": 490}

CS(=O)(=O)c1cccc(O)n1

{"bond": "C-S", "radicals_formed": "[CH3] + O=[S](=O)c1cccc(O)n1", "bond_dissociation_enthalpy_kj_per_mol": 304}
{"bond": "C-S", "radicals_formed": "C[S](=O)=O + Oc1ccc[c]n1", "bond_dissociation_enthalpy_kj_per_mol": 323}
{"bond": "O-H", "radicals_formed": "CS(=O)(=O)c1cccc([O])n1 + [H]", "bond_dissociation_enthalpy_kj_per_mol": 408}
{"bond": "C-H", "radicals_formed": "[CH2]S(=O)(=O)c1cccc(O)n1 + [H]", "bond_dissociation_enthalpy_kj_per_mol": 438}
{"bond": "C-H", "radicals_formed": "CS(=O)(=O)c1c[c]cc(O)n1 + [H]", "bond_dissociation_enthalpy_kj_per_mol": 473}
{"bond": "C-H", "radicals_formed": "CS(=O)(=O)c1cc[c]c(O)n1 + [H]", "bond_dissociation_enthalpy_kj_per_mol": 483}
{"bond": "C-O", "radicals_formed": "CS(=O)(=O)c1ccc[c]n1 + [OH]", "bond_dissociation_enthalpy_kj_per_mol": 485}
{"bond": "C-H", "radicals_formed": "CS(=O)(=O)c1[c]ccc(O)n1 + [H]", "bond_dissociation_enthalpy_kj_per_mol": 491}